## Tautomers (calculated, isolated molecules, 298.15 K, ±2 kJ/mol)

tautomer A: tautomer B, ΔH (A to B) (kJ/mol), ΔG (A to B) (kJ/mol), B at equilibrium (%)
O=CCC(=O)c1ccc(F)cc1: O=C(C=CO)c1ccc(F)cc1, -18.6, -13.9, >99
O=CCC(=O)c1ccc(F)cc1: O=CC=C(O)c1ccc(F)cc1, -16.2, -10.9, 99